Computed conformers (isolated molecules, atoms numbered as in the SMILES, hydrogens last, machine-learned potential, ±0.4 kJ/mol):

NCO[C@H]1CCC[C@@H](NC(=O)c2ncnc(NO)n2)C1:

conformer: shape, ΔE (kJ/mol)
1: H21-N1-C2-O3 62°; N1-C2-O3-C4 172°; C2-O3-C4-C5 74°; C7-C8-N9-C10 -79°; C8-N9-C10-O11 0°; O3 on C4 equatorial; N9 on C8 equatorial; hydrogen bond O18-H···N15 1.99 Å, 0.00
2: H21-N1-C2-O3 -61°; N1-C2-O3-C4 -173°; C2-O3-C4-C5 162°; C7-C8-N9-C10 -82°; C8-N9-C10-O11 -2°; O3 on C4 equatorial; N9 on C8 equatorial; hydrogen bond O18-H···N15 1.99 Å, 0.41
3: H21-N1-C2-O3 -56°; N1-C2-O3-C4 173°; C2-O3-C4-C5 75°; C7-C8-N9-C10 63°; C8-N9-C10-O11 1°; O3 on C4 equatorial; N9 on C8 equatorial; hydrogen bond N9-H···N13 2.14 Å; hydrogen bond O18-H···N15 1.99 Å, 7.48
4: H21-N1-C2-O3 77°; N1-C2-O3-C4 69°; C2-O3-C4-C5 87°; C7-C8-N9-C10 -150°; C8-N9-C10-O11 4°; O3 on C4 equatorial; N9 on C8 equatorial; hydrogen bond O18-H···N15 1.99 Å, 8.31
5: H21-N1-C2-O3 -82°; N1-C2-O3-C4 -70°; C2-O3-C4-C5 155°; C7-C8-N9-C10 -158°; C8-N9-C10-O11 3°; O3 on C4 equatorial; N9 on C8 equatorial, 12.07

NCO[C@H]1CCCC[C@@]1(C[N+](=O)[O-])NO:

1: H16-N1-C2-O3 57°; N1-C2-O3-C4 79°; C2-O3-C4-C5 94°; C8-C9-C10-N11 170°; C9-C10-N11-O12 -97°; O3 on C4 axial; C10 on C9 axial; N14 on C9 equatorial, 0.00
2: H16-N1-C2-O3 -73°; N1-C2-O3-C4 68°; C2-O3-C4-C5 77°; C8-C9-C10-N11 -176°; C9-C10-N11-O12 -67°; O3 on C4 equatorial; C10 on C9 equatorial; N14 on C9 axial, 0.21
3: H16-N1-C2-O3 61°; N1-C2-O3-C4 165°; C2-O3-C4-C5 82°; C8-C9-C10-N11 -66°; C9-C10-N11-O12 -92°; O3 on C4 equatorial; C10 on C9 equatorial; N14 on C9 axial, 0.51
4: H16-N1-C2-O3 -61°; N1-C2-O3-C4 175°; C2-O3-C4-C5 86°; C8-C9-C10-N11 -63°; C9-C10-N11-O12 -86°; O3 on C4 equatorial; C10 on C9 equatorial; N14 on C9 axial; hydrogen bond O15-H···O3 1.87 Å, 11.71
5: H16-N1-C2-O3 60°; N1-C2-O3-C4 173°; C2-O3-C4-C5 83°; C8-C9-C10-N11 -77°; C9-C10-N11-O12 -100°; O3 on C4 equatorial; C10 on C9 equatorial; N14 on C9 axial; hydrogen bond N14-H···O3 2.18 Å, 15.85

NCOC[C@H](C(=O)O)C1(C(=O)F)CCCC1:

1: H17-N1-C2-O3 -60°; N1-C2-O3-C4 178°; C2-O3-C4-C5 172°; O3-C4-C5-C6 -70°; C4-C5-C6-O7 -131°; hydrogen bond O8-H···O3 1.79 Å, 0.00
2: H17-N1-C2-O3 64°; N1-C2-O3-C4 -179°; C2-O3-C4-C5 174°; O3-C4-C5-C6 -69°; C4-C5-C6-O7 -132°; hydrogen bond O8-H···O3 1.78 Å, 0.29
3: H17-N1-C2-O3 -54°; N1-C2-O3-C4 -76°; C2-O3-C4-C5 157°; O3-C4-C5-C6 -63°; C4-C5-C6-O7 -45°, 2.79
4: H17-N1-C2-O3 -61°; N1-C2-O3-C4 179°; C2-O3-C4-C5 178°; O3-C4-C5-C6 -168°; C4-C5-C6-O7 -115°, 3.41
5: H17-N1-C2-O3 -64°; N1-C2-O3-C4 173°; C2-O3-C4-C5 -89°; O3-C4-C5-C6 -71°; C4-C5-C6-O7 -129°; hydrogen bond O8-H···O3 1.78 Å, 4.89

NCOC[C@H](c1cc(F)nc([N+](=O)[O-])c1[N+](=O)[O-])C(F)F:

1: H22-N1-C2-O3 70°; N1-C2-O3-C4 -69°; C2-O3-C4-C5 -175°; O3-C4-C5-C6 65°; C4-C5-C6-C7 -80°, 0.00
2: H22-N1-C2-O3 -58°; N1-C2-O3-C4 -77°; C2-O3-C4-C5 162°; O3-C4-C5-C6 -67°; C4-C5-C6-C7 -93°, 0.51
3: H22-N1-C2-O3 -86°; N1-C2-O3-C4 -64°; C2-O3-C4-C5 178°; O3-C4-C5-C6 -179°; C4-C5-C6-C7 -73°, 2.36
4: H22-N1-C2-O3 60°; N1-C2-O3-C4 179°; C2-O3-C4-C5 -180°; O3-C4-C5-C6 51°; C4-C5-C6-C7 -77°, 3.77
5: H22-N1-C2-O3 63°; N1-C2-O3-C4 -180°; C2-O3-C4-C5 89°; O3-C4-C5-C6 -170°; C4-C5-C6-C7 -98°, 4.02

NCOC[C@H](c1cnon1)S(=O)(=O)NC[C@@H](O)C=O:

1: H20-N1-C2-O3 -60°; N1-C2-O3-C4 -180°; C2-O3-C4-C5 172°; O3-C4-C5-C6 -68°; C4-C5-C6-C7 156°; hydrogen bond O17-H···O19 2.03 Å, 0.00
2: H20-N1-C2-O3 -62°; N1-C2-O3-C4 -178°; C2-O3-C4-C5 173°; O3-C4-C5-C6 55°; C4-C5-C6-C7 -56°; hydrogen bond O17-H···O19 2.02 Å, 0.54
3: H20-N1-C2-O3 -55°; N1-C2-O3-C4 -77°; C2-O3-C4-C5 160°; O3-C4-C5-C6 -70°; C4-C5-C6-C7 156°; hydrogen bond O17-H···O19 2.05 Å, 6.67
4: H20-N1-C2-O3 76°; N1-C2-O3-C4 83°; C2-O3-C4-C5 -74°; O3-C4-C5-C6 -58°; C4-C5-C6-C7 142°; hydrogen bond O17-H···O19 2.02 Å, 8.15
5: H20-N1-C2-O3 -54°; N1-C2-O3-C4 -74°; C2-O3-C4-C5 165°; O3-C4-C5-C6 -68°; C4-C5-C6-C7 146°; hydrogen bond O17-H···O19 2.05 Å, 12.29

NCOCC[C@H]1CC[C@H](NCNO)[C@H](Nc2ccncn2)C1:

1: H23-N1-C2-O3 60°; N1-C2-O3-C4 -180°; C2-O3-C4-C5 -178°; O3-C4-C5-C6 -70°; C4-C5-C6-C7 74°; C5 on C6 equatorial; N10 on C9 equatorial; N15 on C14 axial, 0.00
2: H23-N1-C2-O3 60°; N1-C2-O3-C4 -100°; C2-O3-C4-C5 71°; O3-C4-C5-C6 169°; C4-C5-C6-C7 64°; C5 on C6 equatorial; N10 on C9 equatorial; N15 on C14 axial, 19.58
3: H23-N1-C2-O3 -57°; N1-C2-O3-C4 172°; C2-O3-C4-C5 76°; O3-C4-C5-C6 172°; C4-C5-C6-C7 66°; C5 on C6 equatorial; N10 on C9 equatorial; N15 on C14 axial, 20.01
4: H23-N1-C2-O3 82°; N1-C2-O3-C4 65°; C2-O3-C4-C5 169°; O3-C4-C5-C6 -65°; C4-C5-C6-C7 160°; hydrogen bond O13-H···N21 1.92 Å, 27.27
5: H23-N1-C2-O3 152°; N1-C2-O3-C4 -67°; C2-O3-C4-C5 179°; O3-C4-C5-C6 -175°; C4-C5-C6-C7 172°; C5 on C6 equatorial; N10 on C9 equatorial; N15 on C14 axial, 32.24